Vibrations of COc1ccc(C(=N)CCCO)cc1, C11H15NO2 (calculated, gas phase, harmonic)

Frequencies (harmonic, cm-1): 23, 39, 69, 101, 141, 154, 188, 213, 247, 283, 297, 341, 350, 421, 467, 483, 507, 526, 563, 625, 643, 668, 688, 747, 796, 824, 829, 849, 868, 923, 955, 965, 982, 1005, 1028, 1057, 1080, 1097, 1116, 1137, 1183, 1193, 1202, 1208, 1214, 1227, 1293, 1296, 1333, 1341, 1348, 1370, 1406, 1415, 1450, 1452, 1480, 1483, 1502, 1508, 1514, 1517, 1557, 1616, 1658, 1662, 3008, 3026, 3034, 3074, 3086, 3096, 3098, 3127, 3163, 3179, 3199, 3209, 3224, 3454, 3698
Zero-point energy: 155.0 kcal/mol
Entropy at 298.15 K (vibrations below 60 cm^-1 counted as 60): 482.0 J/(mol K)
Rotational constants (GHz): 1.834, 0.300, 0.289